Reaction thermochemistry (calculated, isolated molecules, 298.15 K, machine-learned potential, ±4 kJ/mol)

{"reaction": "O=C(Oc1ccncc1)c1ccnnn1 + nitric acid, O[N+](=O)[O-] ⇌ O=C(Oc1ccnc([N+](=O)[O-])c1)c1ccnnn1 + water, O", "reaction_enthalpy_kj_per_mol": -114.7}
{"reaction": "O=C(Oc1ccncc1)c1ccnnn1 + water, O ⇌ O=C(O)c1ccnnn1 + Oc1ccncc1", "reaction_enthalpy_kj_per_mol": -26.7}
{"reaction": "O=C(Oc1ccncn1)c1ccn[nH]1 + chlorine, ClCl ⇌ O=C(Oc1ccncn1)c1[nH]ncc1Cl + hydrogen chloride, Cl", "reaction_enthalpy_kj_per_mol": -100.3}
{"reaction": "O=C(Oc1ccncn1)c1ccn[nH]1 + water, O ⇌ O=C(O)c1ccn[nH]1 + Oc1ccncn1", "reaction_enthalpy_kj_per_mol": -37.6}
{"reaction": "O=C(Oc1ccnnn1)C1Cc2cncnc21 + nitric acid, O[N+](=O)[O-] ⇌ O=C(Oc1cc([N+](=O)[O-])nnn1)C1Cc2cncnc21 + water, O", "reaction_enthalpy_kj_per_mol": -93.8}